Conformers, calculated (gas phase, atoms numbered as in the SMILES, hydrogens last, ±0.1 kcal/mol)

N#CC/C=C\[C@@H](Cl)C=O

| conformer | shape | energy above the lowest (kcal/mol) |
| --- | --- | --- |
| 1 | C2-C3-C4-C5 -33°; C4-C5-C6-Cl7 178°; C5-C6-C8-O9 14° | 0.00 |
| 2 | C2-C3-C4-C5 -124°; C4-C5-C6-Cl7 159°; C5-C6-C8-O9 94° | 0.02 |
| 3 | C2-C3-C4-C5 118°; C4-C5-C6-Cl7 79°; C5-C6-C8-O9 8° | 0.22 |
| 4 | C2-C3-C4-C5 103°; C4-C5-C6-Cl7 81°; C5-C6-C8-O9 6° | 0.32 |
| 5 | C2-C3-C4-C5 -130°; C4-C5-C6-Cl7 111°; C5-C6-C8-O9 12° | 0.74 |

CON[C@@H](Cl)C(=O)O

| conformer | shape | energy above the lowest (kcal/mol) |
| --- | --- | --- |
| 1 | C1-O2-N3-C4 131°; O2-N3-C4-Cl5 59°; N3-C4-C6-O7 -33°; C4-C6-O8-H14 177° | 0.00 |
| 2 | C1-O2-N3-C4 129°; O2-N3-C4-Cl5 62°; N3-C4-C6-O7 133°; C4-C6-O8-H14 -179° | 0.49 |
| 3 | C1-O2-N3-C4 -118°; O2-N3-C4-Cl5 179°; N3-C4-C6-O7 -32°; C4-C6-O8-H14 178° | 1.38 |
| 4 | C1-O2-N3-C4 -136°; O2-N3-C4-Cl5 -57°; N3-C4-C6-O7 123°; C4-C6-O8-H14 4°; hydrogen bond O8-H···O2 1.92 Å | 1.48 |
| 5 | C1-O2-N3-C4 -132°; O2-N3-C4-Cl5 -54°; N3-C4-C6-O7 -7°; C4-C6-O8-H14 -179° | 1.84 |

CN[C@@]1(C(F)F)C[C@@](OC)(OC(=O)c2ncsn2)[C@@H](Cl)N1/C=N/O

| conformer | shape | energy above the lowest (kcal/mol) |
| --- | --- | --- |
| 1 | C1-N2-C3-C4 80°; N2-C3-C4-F5 -67°; C7-C8-O9-C10 57°; C7-C8-O11-C12 169°; C8-O11-C12-O13 -3° | 0.00 |
| 2 | C1-N2-C3-C4 172°; N2-C3-C4-F5 -168°; C7-C8-O9-C10 -173°; C7-C8-O11-C12 -54°; C8-O11-C12-O13 9° | 0.49 |
| 3 | C1-N2-C3-C4 60°; N2-C3-C4-F5 -68°; C7-C8-O9-C10 71°; C7-C8-O11-C12 168°; C8-O11-C12-O13 -1° | 0.61 |
| 4 | C1-N2-C3-C4 74°; N2-C3-C4-F5 66°; C7-C8-O9-C10 -134°; C7-C8-O11-C12 171°; C8-O11-C12-O13 0° | 1.82 |
| 5 | C1-N2-C3-C4 -179°; N2-C3-C4-F5 -54°; C7-C8-O9-C10 -179°; C7-C8-O11-C12 -61°; C8-O11-C12-O13 -1°; hydrogen bond N2-H···N23 2.29 Å | 3.42 |

CN[C@@]1(C(F)F)C[C@@](OC)(OC(=O)c2ncsn2)[C@@H](Cl)N1/C=N\O

| conformer | shape | energy above the lowest (kcal/mol) |
| --- | --- | --- |
| 1 | C1-N2-C3-C4 -63°; N2-C3-C4-F5 75°; C7-C8-O9-C10 62°; C7-C8-O11-C12 169°; C8-O11-C12-O13 -3° | 0.00 |
| 2 | C1-N2-C3-C4 -74°; N2-C3-C4-F5 -177°; C7-C8-O9-C10 57°; C7-C8-O11-C12 170°; C8-O11-C12-O13 -6° | 0.23 |
| 3 | C1-N2-C3-C4 43°; N2-C3-C4-F5 48°; C7-C8-O9-C10 -168°; C7-C8-O11-C12 -53°; C8-O11-C12-O13 9° | 1.84 |
| 4 | C1-N2-C3-C4 -60°; N2-C3-C4-F5 -40°; C7-C8-O9-C10 64°; C7-C8-O11-C12 169°; C8-O11-C12-O13 -3°; hydrogen bond N2-H···O24 1.93 Å | 5.10 |
| 5 | C1-N2-C3-C4 -178°; N2-C3-C4-F5 -179°; C7-C8-O9-C10 177°; C7-C8-O11-C12 54°; C8-O11-C12-O13 -5°; hydrogen bond O24-H···N2 1.71 Å | 6.40 |